**Heats of reaction, calculated (isolated molecules, 298.15 K, from a machine-learned potential, ±0.6 kcal/mol)**

reaction                                                                          ΔH (kcal/mol)
C=CCc1ccno1 + nitric acid (O[N+](=O)[O-]) -> C=CCc1oncc1[N+](=O)[O-] + water (O)  -25.5
C=CCc1ccno1 + chlorine (ClCl) -> C=CCc1cc(Cl)no1 + hydrogen chloride (Cl)         -26.5
C=CCc1ccno1 + 1,3-butadiene (C=CC=C) -> C1=CCC(Cc2ccno2)CC1                       -40.8
C=CCc1ccno1 + hydrogen bromide (Br) -> BrCCCc1ccno1                               -18.4